Bond strengths (calculated, gas phase, 298.15 K, ±0.6 kcal/mol)

**CC(C)(C)CC(N)CBr**

bond	radicals formed	bond dissociation enthalpy (kcal/mol)
C-C	[CH3] + C[C](C)CC(N)CBr	84.6
C-C	C[C](C)C + [CH2]C(N)CBr	84.8
C-C	[CH2]C(C)(C)C + N[CH]CBr	75.3
C-N	CC(C)(C)C[CH]CBr + [NH2]	81.3
C-C	CC(C)(C)C[CH]N + [CH2]Br	81.8
C-Br	[CH2]C(N)CC(C)(C)C + [Br]	72.1
C-H	[CH2]C(C)(C)CC(N)CBr + [H]	101.9
C-H	CC(C)(C)[CH]C(N)CBr + [H]	97.5
C-H	CC(C)(C)C[C](N)CBr + [H]	81.6
N-H	CC(C)(C)CC([NH])CBr + [H]	100.5
C-H	CC(C)(C)CC(N)[CH]Br + [H]	98.8

**C#CC1CC1c1ccc(C#N)cc1**

bond	radicals formed	bond dissociation enthalpy (kcal/mol)
C-C	[C]#C + N#Cc1ccc(C2[CH]C2)cc1	132.8
C-C	C#CC1[CH]C1 + N#Cc1cc[c]cc1	113.9
C-C	C#CC1CC1c1cc[c]cc1 + [C]#N	134.0
C-H	[C]#CC1CC1c1ccc(C#N)cc1 + [H]	130.8
C-H	C#C[C]1CC1c1ccc(C#N)cc1 + [H]	98.0
C-H	C#CC1[CH]C1c1ccc(C#N)cc1 + [H]	108.0
C-H	C#CC1C[C]1c1ccc(C#N)cc1 + [H]	96.8
C-H	C#CC1CC1c1[c]cc(C#N)cc1 + [H]	112.4
C-H	C#CC1CC1c1c[c]c(C#N)cc1 + [H]	113.5

**COCNc1cccc(C(F)(F)F)c1**

bond	radicals formed	bond dissociation enthalpy (kcal/mol)
C-O	[CH3] + [O]CNc1cccc(C(F)(F)F)c1	85.0
C-O	C[O] + [CH2]Nc1cccc(C(F)(F)F)c1	81.2
C-N	[CH2]OC + [NH]c1cccc(C(F)(F)F)c1	75.6
C-N	COC[NH] + FC(F)(F)c1c[c]ccc1	102.8
C-C	COCNc1c[c]ccc1 + F[C](F)F	110.8
C-F	COCNc1cccc([C](F)F)c1 + [F]	119.8
C-H	[CH2]OCNc1cccc(C(F)(F)F)c1 + [H]	96.9
C-H	CO[CH]Nc1cccc(C(F)(F)F)c1 + [H]	93.6
N-H	COC[N]c1cccc(C(F)(F)F)c1 + [H]	91.6
C-H	COCNc1[c]ccc(C(F)(F)F)c1 + [H]	113.6
C-H	COCNc1c[c]cc(C(F)(F)F)c1 + [H]	112.9
C-H	COCNc1cc[c]c(C(F)(F)F)c1 + [H]	115.1
C-H	COCNc1[c]c(C(F)(F)F)ccc1 + [H]	114.5